Enthalpies of isomers, computed (gas phase, 298.15 K, from a machine-learned potential, ±1.5 kJ/mol)

C6H12ClNO:

isomer: ΔH relative to the lowest isomer listed (kJ/mol)
NCCC[C@H](Cl)[C@H]1CO1: 123.3
CC(=O)C[C@H](Cl)CCN: 0.0

C11H11ClN4O2S:

CCC/C(=C(/Cl)n1ncc([N+](=O)[O-])n1)c1ccsc1: 3.1
CCC/C(=C(\Cl)n1ncc([N+](=O)[O-])n1)c1ccsc1: 0.0